## Bond lengths and angles of 2-(2-oxopropyl)pyridine, CC(=O)Cc1ccccn1 (calculated, gas phase, atoms numbered as in the SMILES, hydrogens last)

bond: length (Å)
C1-C2: 1.503
C2=O3: 1.211
C2-C4: 1.522
C4-C5: 1.506
C5:C6: 1.395
C6:C7: 1.386
C7:C8: 1.389
C8:C9: 1.388
C9:N10: 1.336
N10:C5: 1.337
C1-H11: 1.085
C1-H12: 1.090
C1-H13: 1.091
C4-H14: 1.087
C4-H15: 1.088
C6-H16: 1.081
C7-H17: 1.081
C8-H18: 1.080
C9-H19: 1.082

angle: value (degrees)
C1-C2-O3: 122.9
C1-C2-C4: 116.3
O3-C2-C4: 120.9
C2-C4-C5: 109.1
C4-C5-C6: 120.5
C4-C5-N10: 116.8
C6-C5-N10: 122.7
C5-C6-C7: 118.9
C6-C7-C8: 118.7
C7-C8-C9: 118.3
C8-C9-N10: 123.7
C9-N10-C5: 117.7